Bonds broken and formed (computed, gas phase, 298.15 K, bond dissociation enthalpies in kcal/mol, ±0.6 kcal/mol):

CN(CC(N)=O)[N+](=O)[O-] + CCl → CC(=O)CN(C)[N+](=O)[O-] + NCl; broken C-N in CN(CC(N)=O)[N+](=O)[O-] 100.0, C-Cl in CCl 83.6; formed C-C in CC(=O)CN(C)[N+](=O)[O-] 86.0, N-Cl in NCl 61.3; ΔH 183.6 - 147.3 = 36.3 kcal/mol

CSc1cccc2cc(F)[nH]c12 + CCl → C + CSc1ccc(Cl)c2cc(F)[nH]c12; broken H-C in CSc1cccc2cc(F)[nH]c12 113.4, C-Cl in CCl 83.6; formed H-C in C 104.7, C-Cl in CSc1ccc(Cl)c2cc(F)[nH]c12 98.1; ΔH 197.0 - 202.8 = -5.8 kcal/mol

CC(Br)=C=O + S → CC(S)=C=O + Br; broken C-Br in CC(Br)=C=O 64.7, S-H in S 90.9; formed C-S in CC(S)=C=O 75.0, Br-H in Br 87.2; ΔH 155.6 - 162.2 = -6.6 kcal/mol

CC(=O)CNC(=O)OCC(N)=O + CCl → CC(C)=O + NC(=O)COC(=O)NCCl; broken C-C in CC(=O)CNC(=O)OCC(N)=O 79.5, C-Cl in CCl 83.6; formed C-C in CC(C)=O 84.2, C-Cl in NC(=O)COC(=O)NCCl 78.8; ΔH 163.1 - 163.0 = 0.1 kcal/mol